Heats of reaction, computed (isolated molecules, 298.15 K, machine-learned potential, ±0.6 kcal/mol):

reaction	heat of reaction (kcal/mol)	Gibbs energy of reaction (kcal/mol)	log10 K
BrCC=COc1ccccc1 + BrBr = BrCC(Br)C(Br)Oc1ccccc1	-26.6	-14.5	10.6
BrCC=COc1ccccc1 + O = OC(CBr)COc1ccccc1	-10.1	1.4	-1.0
BrCC=COc1ccccc1 + Br = BrCC(Br)COc1ccccc1	-15.1	-3.8	2.8
BrCC=COc1ccccc1 + Br = BrCCC(Br)Oc1ccccc1	-17.9	-6.6	4.8
BrCC=COc1ccccc1 + O = OC(CCBr)Oc1ccccc1	-16.2	-4.1	3.0
BrCC=COc1ccccc1 + Cl = ClC(CBr)COc1ccccc1	-12.9	-1.6	1.2
BrCC=COc1ccccc1 + ClCl = Clc1ccc(OC=CCBr)cc1 + Cl	-28.3	-27.7	20.3
BrCC=COc1ccccc1 + ClCl = ClC(Br)C=COc1ccccc1 + Cl	-25.7	-24.9	18.3
BrCC=Cc1ccccc1 + O = OC(CCBr)c1ccccc1	-8.8	2.8	-2.1
BrCC=Cc1ccccc1 + O[N+](=O)[O-] = O=[N+]([O-])c1cccc(C=CCBr)c1 + O	-30.2	-28.6	20.9
BrCC=Cc1ccccc1 + Br = BrCC(Br)Cc1ccccc1	-15.5	-3.9	2.9
BrCC=Cc1ccccc1 + N = NCC=Cc1ccccc1 + Br	5.6	6.0	-4.4
BrCC=Cc1ccccc1 + Cl = ClCC=Cc1ccccc1 + Br	2.8	2.5	-1.9
BrCC=Cc1ccccc1 + ClCl = Clc1ccc(C=CCBr)cc1 + Cl	-29.3	-28.7	21.0
BrCC=Cc1ccccc1 + C = C=Cc1ccccc1 + CCBr	4.7	2.6	-1.9
BrCC=Cc1ccccc1 + [H][H] = BrCCCc1ccccc1	-27.6	-18.3	13.4
BrCC=Cc1ccco1 + ClCl = Clc1ccoc1C=CCBr + Cl	-26.7	-26.1	19.1
BrCC=Cc1ccco1 + C = C=CCBr + Cc1ccco1	7.7	5.5	-4.0
BrCC=Cc1ccco1 + Cl = ClCC=Cc1ccco1 + Br	2.8	2.7	-2.0
BrCC=Cc1ccco1 + Br = BrCCC(Br)c1ccco1	-13.4	-2.2	1.6
BrCC=Cc1ccco1 + O[N+](=O)[O-] = O=[N+]([O-])c1ccc(C=CCBr)o1 + O	-25.3	-23.7	17.4
BrCC=Cc1ccco1 + ClCl = ClC(Br)C=Cc1ccco1 + Cl	-25.8	-25.1	18.4
BrCC=Cc1ccco1 + BrBr = BrCC(Br)C(Br)c1ccco1	-23.3	-11.2	8.2
BrCC=Cc1ccco1 + N = NCC=Cc1ccco1 + Br	5.5	6.2	-4.6
C#CC=CCBr + Br = C#CC(Br)CCBr	-12.6	-1.6	1.2
C#CC=CCBr + Br = C#CCC(Br)CBr	-14.9	-3.9	2.8
C#CC=CCBr + ClCl = C#CC=CC(Cl)Br + Cl	-25.5	-24.9	18.2
C#CC=CCBr + N = C#CC=CCN + Br	5.3	5.7	-4.2
C#CC=CCBr + [H][H] = C=CC=CCBr	-42.5	-33.7	24.7
C#CC=CCBr + C=CC=C = C#CC1CC=CCC1CBr	-38.6	-23.6	17.3
C#CC=CCBr + O = C#CC(O)CCBr	-6.7	4.5	-3.3
C#CC=CCBr + Cl = C#CC(Cl)CCBr	-10.2	0.7	-0.5
CC(=O)C=CCBr + C = CC + O=CC=CCBr	8.9	8.2	-6.0
CC(=O)C=CCBr + BrBr = CC(=O)C(Br)C(Br)CBr	-25.2	-13.3	9.7
CC(=O)C=CCBr + O = CC(O)(O)C=CCBr	-3.6	8.3	-6.1
CC(=O)C=CCBr + C#N = CC(O)(C#N)C=CCBr	-8.6	2.8	-2.1
CC(=O)C=CCBr + [H][H] = CC(=O)CCCBr	-29.7	-20.8	15.2
CC(=O)C=CCBr + Cl = CC(=O)C(Cl)CCBr	-12.9	-2.1	1.6
CC(=O)C=CCBr + NO = CC(C=CCBr)=NO + O	-12.6	-11.3	8.3
CC(=O)C=CCBr + [H][H] = CC(O)C=CCBr	-13.0	-4.2	3.1
CC(=O)CC=CCBr + Cl = CC(=O)CC=CCCl + Br	2.6	2.6	-1.9
CC(=O)CC=CCBr + O = CC(=O)CC(O)CCBr	-12.9	-0.4	0.3
CC(=O)CC=CCBr + C = CBr + CC=CCC(C)=O	3.8	2.6	-1.9
CC(=O)CC=CCBr + O = CC(=O)CCC(O)CBr	-13.0	-0.7	0.5
CC(=O)CC=CCBr + O = CC(O)(O)CC=CCBr	-7.5	5.2	-3.8
CC(=O)CC=CCBr + ClCl = CC(=O)CC=CC(Cl)Br + Cl	-25.8	-25.0	18.3
CC(=O)CC=CCBr + N = CC(=O)CC=CCN + Br	5.6	6.2	-4.6
CC(=O)CC=CCBr + C#N = CC(O)(C#N)CC=CCBr	-11.2	1.0	-0.8
CC(=O)NC=CCBr + BrBr = CC(=O)NC(Br)C(Br)CBr	-25.9	-14.0	10.3
CC(=O)NC=CCBr + Br = CC(=O)NCC(Br)CBr	-13.9	-3.1	2.2
CC(=O)NC=CCBr + [H][H] = CC(=O)NCCCBr	-26.5	-17.7	13.0
CC(=O)NC=CCBr + O = CC(=O)NC(O)CCBr	-13.4	-1.4	1.0
CC(=O)NC=CCBr + ClCl = CC(=O)NC=CC(Cl)Br + Cl	-25.3	-24.8	18.2
CC(=O)NC=CCBr + Br = CC(=O)NC(Br)CCBr	-13.8	-2.0	1.5
CC(=O)NC=CCBr + C=CC=C = CC(=O)NC1CC=CCC1CBr	-37.9	-23.1	16.9
CC(=O)NC=CCBr + Cl = CC(=O)NC(Cl)CCBr	-11.8	-0.2	0.1
CC=CCBr + O = CC(O)CCBr	-10.9	0.5	-0.4
CC=CCBr + O = CCC(O)CBr	-11.2	0.5	-0.4
CC=CCBr + C = C=CCBr + CC	5.6	5.1	-3.7
CC=CCBr + C=CC=C = CC1CC=CCC1CBr	-39.5	-23.9	17.5
CC=CCBr + N = CC=CCN + Br	5.9	6.5	-4.8
CC=CCBr + Cl = CC=CCCl + Br	2.6	2.6	-1.9
CC=CCBr + Br = CCC(Br)CBr	-17.0	-6.0	4.4
CC=CCBr + Br = CC(Br)CCBr	-18.0	-6.5	4.8